# Conformers, computed (gas phase, atoms numbered as in the SMILES, hydrogens last, ±0.004 eV)

## NS(=O)(=O)CCCOc1nnno1

conformer: shape | relative energy (eV)
1: H14-N1-S2-O3 154°; N1-S2-C5-C6 48°; S2-C5-C6-C7 66°; C5-C6-C7-O8 -168°; C6-C7-O8-C9 80°; hydrogen bond N1-H···N10 2.29 Å | 0.000
2: H14-N1-S2-O3 2°; N1-S2-C5-C6 -173°; S2-C5-C6-C7 -67°; C5-C6-C7-O8 -57°; C6-C7-O8-C9 176° | 0.052
3: H14-N1-S2-O3 9°; N1-S2-C5-C6 -65°; S2-C5-C6-C7 -175°; C5-C6-C7-O8 -62°; C6-C7-O8-C9 -179° | 0.063
4: H14-N1-S2-O3 -4°; N1-S2-C5-C6 -174°; S2-C5-C6-C7 -64°; C5-C6-C7-O8 -171°; C6-C7-O8-C9 79° | 0.064
5: H14-N1-S2-O3 -5°; N1-S2-C5-C6 -179°; S2-C5-C6-C7 -176°; C5-C6-C7-O8 -62°; C6-C7-O8-C9 180° | 0.066

## NS(=O)(=O)CCOc1ncon1

1: H13-N1-S2-O3 -149°; N1-S2-C5-C6 -75°; S2-C5-C6-O7 57°; C5-C6-O7-C8 73°; C6-O7-C8-N9 -176° | 0.000
2: H13-N1-S2-O3 -154°; N1-S2-C5-C6 -53°; S2-C5-C6-O7 -71°; C5-C6-O7-C8 102°; C6-O7-C8-N9 -178°; hydrogen bond N1-H···N12 2.23 Å | 0.017
3: H13-N1-S2-O3 -9°; N1-S2-C5-C6 65°; S2-C5-C6-O7 176°; C5-C6-O7-C8 79°; C6-O7-C8-N9 179° | 0.048
4: H13-N1-S2-O3 134°; N1-S2-C5-C6 -64°; S2-C5-C6-O7 -180°; C5-C6-O7-C8 -179°; C6-O7-C8-N9 -179° | 0.054
5: H13-N1-S2-O3 -130°; N1-S2-C5-C6 -180°; S2-C5-C6-O7 -180°; C5-C6-O7-C8 -180°; C6-O7-C8-N9 -180° | 0.070

## NS(=O)(=O)CCc1cc(NC(=O)c2cccc(Cl)c2O)on1

1: H23-N1-S2-O3 -108°; N1-S2-C5-C6 44°; S2-C5-C6-C7 52°; C5-C6-C7-C8 73°; C8-C9-N10-C11 4°; hydrogen bond O20-H···O12 1.69 Å | 0.000
2: H23-N1-S2-O3 23°; N1-S2-C5-C6 42°; S2-C5-C6-C7 53°; C5-C6-C7-C8 75°; C8-C9-N10-C11 3° | 0.018
3: H23-N1-S2-O3 11°; N1-S2-C5-C6 -65°; S2-C5-C6-C7 -180°; C5-C6-C7-C8 178°; C8-C9-N10-C11 1° | 0.022
4: H23-N1-S2-O3 -25°; N1-S2-C5-C6 -70°; S2-C5-C6-C7 74°; C5-C6-C7-C8 72°; C8-C9-N10-C11 -1° | 0.022
5: H23-N1-S2-O3 130°; N1-S2-C5-C6 -173°; S2-C5-C6-C7 -76°; C5-C6-C7-C8 95°; C8-C9-N10-C11 2° | 0.113

## NS(=O)(=O)CCc1cccc(F)c1

1: H14-N1-S2-O3 -175°; N1-S2-C5-C6 76°; S2-C5-C6-C7 -65°; C5-C6-C7-C8 106° | 0.000
2: H14-N1-S2-O3 -127°; N1-S2-C5-C6 -64°; S2-C5-C6-C7 -179°; C5-C6-C7-C8 90° | 0.011
3: H14-N1-S2-O3 129°; N1-S2-C5-C6 -180°; S2-C5-C6-C7 -180°; C5-C6-C7-C8 90° | 0.015
4: H14-N1-S2-O3 -7°; N1-S2-C5-C6 -167°; S2-C5-C6-C7 -68°; C5-C6-C7-C8 103° | 0.073
5: H14-N1-S2-O3 -121°; N1-S2-C5-C6 -66°; S2-C5-C6-C7 -90°; C5-C6-C7-C8 98° | 0.102

## NS(=O)(=O)CN(C1CC1)S(=O)(=O)[C@@H]1CC[C@@H]2CCC[C@@H]21

1: H21-N1-S2-O3 58°; N1-S2-C5-N6 -53°; S2-C5-N6-C7 -110°; C5-N6-C7-C8 75°; C5-N6-S10-O11 -147° | 0.000
2: H21-N1-S2-O3 -161°; N1-S2-C5-N6 87°; S2-C5-N6-C7 83°; C5-N6-C7-C8 135°; C5-N6-S10-O11 -121°; hydrogen bond N1-H···O12 2.24 Å | 0.039
3: H21-N1-S2-O3 -50°; N1-S2-C5-N6 63°; S2-C5-N6-C7 65°; C5-N6-C7-C8 128°; C5-N6-S10-O11 -28°; hydrogen bond N1-H···O12 2.22 Å | 0.055
4: H21-N1-S2-O3 -176°; N1-S2-C5-N6 -51°; S2-C5-N6-C7 -98°; C5-N6-C7-C8 20°; C5-N6-S10-O11 -157° | 0.088
5: H21-N1-S2-O3 -127°; N1-S2-C5-N6 -78°; S2-C5-N6-C7 64°; C5-N6-C7-C8 61°; C5-N6-S10-O11 -26° | 0.105

## NS(=O)(=O)CN(C1CC1)S(=O)(=O)[C@@H]1CC[C@@H]2CCC[C@H]21

1: H21-N1-S2-O3 45°; N1-S2-C5-N6 57°; S2-C5-N6-C7 64°; C5-N6-C7-C8 133°; C5-N6-S10-O11 111° | 0.000
2: H21-N1-S2-O3 42°; N1-S2-C5-N6 51°; S2-C5-N6-C7 110°; C5-N6-C7-C8 -141°; C5-N6-S10-O11 149° | 0.019
3: H21-N1-S2-O3 -165°; N1-S2-C5-N6 93°; S2-C5-N6-C7 84°; C5-N6-C7-C8 134°; C5-N6-S10-O11 -12°; hydrogen bond N1-H···O11 2.11 Å | 0.117
4: H21-N1-S2-O3 -134°; N1-S2-C5-N6 180°; S2-C5-N6-C7 -114°; C5-N6-C7-C8 59°; C5-N6-S10-O11 17° | 0.124
5: H21-N1-S2-O3 136°; N1-S2-C5-N6 176°; S2-C5-N6-C7 111°; C5-N6-C7-C8 -65°; C5-N6-S10-O11 24° | 0.143